Computed bond lengths and angles (gas phase, atoms numbered as in the SMILES, hydrogens last):

**C=CCc1ccc(CC#N)o1**

bond	length (Å)
C1=C2	1.331
C2-C3	1.506
C3-C4	1.483
C4:C5	1.355
C5:C6	1.435
C6:C7	1.353
C7-C8	1.491
C8-C9	1.461
C9#N10	1.155
C7:O11	1.360
O11:C4	1.369

angle	value (degrees)
C1-C2-C3	125.3
C2-C3-C4	114.6
C3-C4-C5	133.7
C3-C4-O11	116.6
C5-C4-O11	109.8
C4-C5-C6	106.8
C5-C6-C7	105.8
C6-C7-C8	133.9
C6-C7-O11	110.8
C8-C7-O11	115.3
C7-C8-C9	111.0
C8-C9-N10	179.3
C7-O11-C4	106.9

**Cl[C@H]1CCNCC[C@H]2CCCCC[C@H]21**

bond	length (Å)
Cl1-C2	1.816
C2-C3	1.526
C3-C4	1.528
C4-N5	1.461
N5-C6	1.457
C6-C7	1.527
C7-C8	1.535
C8-C9	1.535
C9-C10	1.524
C10-C11	1.528
C11-C12	1.527
C12-C13	1.534
C13-C14	1.531
C14-C2	1.539
C14-C8	1.551

angle	value (degrees)
Cl1-C2-C3	106.1
Cl1-C2-C14	108.6
C3-C2-C14	119.4
C2-C3-C4	114.2
C3-C4-N5	111.8
C4-N5-C6	114.5
N5-C6-C7	111.9
C6-C7-C8	113.5
C7-C8-C9	112.0
C7-C8-C14	116.3
C9-C8-C14	110.3
C8-C9-C10	117.5
C9-C10-C11	115.6
C10-C11-C12	113.1

**Cl[C@H]1CCNCC[C@H]2CCCCC[C@@H]21**

bond	length (Å)
Cl1-C2	1.823
C2-C3	1.534
C3-C4	1.527
C4-N5	1.450
N5-C6	1.455
C6-C7	1.533
C7-C8	1.541
C8-C9	1.538
C9-C10	1.532
C10-C11	1.528
C11-C12	1.526
C12-C13	1.530
C13-C14	1.541
C14-C2	1.542
C14-C8	1.547

angle	value (degrees)
Cl1-C2-C3	105.3
Cl1-C2-C14	107.8
C3-C2-C14	117.9
C2-C3-C4	115.5
C3-C4-N5	114.6
C4-N5-C6	115.5
N5-C6-C7	112.6
C6-C7-C8	112.6
C7-C8-C9	110.3
C7-C8-C14	112.7
C9-C8-C14	112.8
C8-C9-C10	116.1
C9-C10-C11	112.0
C10-C11-C12	115.4

**Cl[C@H]1CCNCC[C@@H]2CCCCC[C@H]21**

bond	length (Å)
Cl1-C2	1.813
C2-C3	1.531
C3-C4	1.529
C4-N5	1.458
N5-C6	1.459
C6-C7	1.532
C7-C8	1.536
C8-C9	1.549
C9-C10	1.532
C10-C11	1.530
C11-C12	1.526
C12-C13	1.527
C13-C14	1.539
C14-C2	1.526
C14-C8	1.536

angle	value (degrees)
Cl1-C2-C3	107.2
Cl1-C2-C14	110.7
C3-C2-C14	119.3
C2-C3-C4	116.9
C3-C4-N5	115.3
C4-N5-C6	117.6
N5-C6-C7	115.1
C6-C7-C8	118.1
C7-C8-C9	111.2
C7-C8-C14	115.6
C9-C8-C14	111.5
C8-C9-C10	117.9
C9-C10-C11	113.3
C10-C11-C12	116.1

**OCC[C@H]1CCC[C@H]1Oc1cnn[nH]1**

bond	length (Å)
O1-C2	1.422
C2-C3	1.519
C3-C4	1.520
C4-C5	1.534
C5-C6	1.545
C6-C7	1.543
C7-C8	1.521
C8-O9	1.446
O9-C10	1.336
C10:C11	1.374
C11:N12	1.366
N12:N13	1.295
N13:N14	1.354
C8-C4	1.521
N14:C10	1.347

angle	value (degrees)
O1-C2-C3	112.9
C2-C3-C4	113.5
C3-C4-C5	114.5
C3-C4-C8	115.4
C5-C4-C8	103.2
C4-C5-C6	105.6
C5-C6-C7	105.8
C6-C7-C8	105.0
C7-C8-O9	110.6
C7-C8-C4	103.6
O9-C8-C4	106.8
C8-O9-C10	114.4
O9-C10-C11	135.8
O9-C10-N14	119.7

**OCC[C@H]1CCC[C@@H]1Oc1cnn[nH]1**

bond	length (Å)
O1-C2	1.417
C2-C3	1.520
C3-C4	1.524
C4-C5	1.531
C5-C6	1.524
C6-C7	1.529
C7-C8	1.537
C8-O9	1.450
O9-C10	1.342
C10:C11	1.372
C11:N12	1.366
N12:N13	1.295
N13:N14	1.353
C8-C4	1.539
N14:C10	1.347

angle	value (degrees)
O1-C2-C3	113.4
C2-C3-C4	114.4
C3-C4-C5	114.1
C3-C4-C8	115.4
C5-C4-C8	104.0
C4-C5-C6	103.3
C5-C6-C7	102.4
C6-C7-C8	105.0
C7-C8-O9	112.0
C7-C8-C4	106.7
O9-C8-C4	107.3
C8-O9-C10	114.1
O9-C10-C11	135.7
O9-C10-N14	119.6